# Calculated effects of one substituent (isolated molecules, 298.15 K, ±0.6 kcal/mol)

## Bond dissociation enthalpy

substituent: molecule | product | bond dissociation enthalpy (kcal/mol)
H: CC(=O)NCCc1ccccc1 | CC(=O)NCCc1[c]cccc1 + [H] | 112.4
acetyl: CC(=O)NCCc1cccc(C(C)=O)c1 | CC(=O)NCCc1[c]ccc(C(C)=O)c1 + [H] | 112.4
formyl: CC(=O)NCCc1cccc(C=O)c1 | CC(=O)NCCc1[c]ccc(C=O)c1 + [H] | 112.5
ethyl: CCc1cccc(CCNC(C)=O)c1 | CCc1cc[c]c(CCNC(C)=O)c1 + [H] | 112.5
carbamoyl: CC(=O)NCCc1cccc(C(N)=O)c1 | CC(=O)NCCc1[c]ccc(C(N)=O)c1 + [H] | 112.5
carboxy: CC(=O)NCCc1cccc(C(=O)O)c1 | CC(=O)NCCc1[c]ccc(C(=O)O)c1 + [H] | 112.6
phenyl: CC(=O)NCCc1cccc(-c2ccccc2)c1 | CC(=O)NCCc1[c]ccc(-c2ccccc2)c1 + [H] | 112.6
methoxycarbonyl: COC(=O)c1cccc(CCNC(C)=O)c1 | COC(=O)c1cc[c]c(CCNC(C)=O)c1 + [H] | 112.6
aminomethyl: CC(=O)NCCc1cccc(CN)c1 | CC(=O)NCCc1[c]ccc(CN)c1 + [H] | 112.7
hydroxymethyl: CC(=O)NCCc1cccc(CO)c1 | CC(=O)NCCc1[c]ccc(CO)c1 + [H] | 112.7
isopropyl: CC(=O)NCCc1cccc(C(C)C)c1 | CC(=O)NCCc1[c]ccc(C(C)C)c1 + [H] | 112.7
vinyl: C=Cc1cccc(CCNC(C)=O)c1 | C=Cc1cc[c]c(CCNC(C)=O)c1 + [H] | 112.7
methyl: CC(=O)NCCc1cccc(C)c1 | CC(=O)NCCc1[c]ccc(C)c1 + [H] | 112.7
tert-butyl: CC(=O)NCCc1cccc(C(C)(C)C)c1 | CC(=O)NCCc1[c]ccc(C(C)(C)C)c1 + [H] | 112.8
ethynyl: C#Cc1cccc(CCNC(C)=O)c1 | C#Cc1cc[c]c(CCNC(C)=O)c1 + [H] | 112.8
methylsulfonyl: CC(=O)NCCc1cccc(S(C)(=O)=O)c1 | CC(=O)NCCc1[c]ccc(S(C)(=O)=O)c1 + [H] | 112.8
trifluoromethyl: CC(=O)NCCc1cccc(C(F)(F)F)c1 | CC(=O)NCCc1[c]ccc(C(F)(F)F)c1 + [H] | 112.8
cyclopropyl: CC(=O)NCCc1cccc(C2CC2)c1 | CC(=O)NCCc1[c]ccc(C2CC2)c1 + [H] | 112.9
cyano: CC(=O)NCCc1cccc(C#N)c1 | CC(=O)NCCc1[c]ccc(C#N)c1 + [H] | 112.9
methylthio: CSc1cccc(CCNC(C)=O)c1 | CSc1cc[c]c(CCNC(C)=O)c1 + [H] | 113.1
nitro: CC(=O)NCCc1cccc([N+](=O)[O-])c1 | CC(=O)NCCc1[c]ccc([N+](=O)[O-])c1 + [H] | 113.1
bromo: CC(=O)NCCc1cccc(Br)c1 | CC(=O)NCCc1[c]ccc(Br)c1 + [H] | 113.2
mercapto: CC(=O)NCCc1cccc(S)c1 | CC(=O)NCCc1[c]ccc(S)c1 + [H] | 113.2
chloro: CC(=O)NCCc1cccc(Cl)c1 | CC(=O)NCCc1[c]ccc(Cl)c1 + [H] | 113.2
acetamido: CC(=O)NCCc1cccc(NC(C)=O)c1 | CC(=O)NCCc1[c]ccc(NC(C)=O)c1 + [H] | 113.2
acetoxy: CC(=O)NCCc1cccc(OC(C)=O)c1 | CC(=O)NCCc1[c]ccc(OC(C)=O)c1 + [H] | 113.3
fluoro: CC(=O)NCCc1cccc(F)c1 | CC(=O)NCCc1[c]ccc(F)c1 + [H] | 113.4
methoxy: COc1cccc(CCNC(C)=O)c1 | COc1cc[c]c(CCNC(C)=O)c1 + [H] | 113.5
hydroxy: CC(=O)NCCc1cccc(O)c1 | CC(=O)NCCc1[c]ccc(O)c1 + [H] | 113.5
amino: CC(=O)NCCc1cccc(N)c1 | CC(=O)NCCc1[c]ccc(N)c1 + [H] | 113.5
dimethylamino: CC(=O)NCCc1cccc(N(C)C)c1 | CC(=O)NCCc1[c]ccc(N(C)C)c1 + [H] | 113.6

isopropyl: CC(C)N1CCC(Cc2ccccc2)CC1 | CC(C)N1[CH]CC(Cc2ccccc2)CC1 + [H] | 91.0
tert-butyl: CC(C)(C)N1CCC(Cc2ccccc2)CC1 | CC(C)(C)N1[CH]CC(Cc2ccccc2)CC1 + [H] | 91.2
nitro: O=[N+]([O-])N1CCC(Cc2ccccc2)CC1 | O=[N+]([O-])N1[CH]CC(Cc2ccccc2)CC1 + [H] | 91.2
H: c1ccc(CC2CCNCC2)cc1 | [CH]1CC(Cc2ccccc2)CCN1 + [H] | 91.8
ethyl: CCN1CCC(Cc2ccccc2)CC1 | CCN1[CH]CC(Cc2ccccc2)CC1 + [H] | 92.0
dimethylamino: CN(C)N1CCC(Cc2ccccc2)CC1 | CN(C)N1[CH]CC(Cc2ccccc2)CC1 + [H] | 92.1
methyl: CN1CCC(Cc2ccccc2)CC1 | CN1[CH]CC(Cc2ccccc2)CC1 + [H] | 92.2
aminomethyl: NCN1CCC(Cc2ccccc2)CC1 | NCN1[CH]CC(Cc2ccccc2)CC1 + [H] | 92.2
methylthio: CSN1CCC(Cc2ccccc2)CC1 | CSN1[CH]CC(Cc2ccccc2)CC1 + [H] | 92.8
methoxycarbonyl: COC(=O)N1CCC(Cc2ccccc2)CC1 | COC(=O)N1[CH]CC(Cc2ccccc2)CC1 + [H] | 93.4
acetyl: CC(=O)N1CCC(Cc2ccccc2)CC1 | CC(=O)N1[CH]CC(Cc2ccccc2)CC1 + [H] | 93.5
ethynyl: C#CN1CCC(Cc2ccccc2)CC1 | C#CN1[CH]CC(Cc2ccccc2)CC1 + [H] | 93.5
mercapto: SN1CCC(Cc2ccccc2)CC1 | SN1[CH]CC(Cc2ccccc2)CC1 + [H] | 93.8
methoxy: CON1CCC(Cc2ccccc2)CC1 | CON1[CH]CC(Cc2ccccc2)CC1 + [H] | 93.9
acetamido: CC(=O)NN1CCC(Cc2ccccc2)CC1 | CC(=O)NN1[CH]CC(Cc2ccccc2)CC1 + [H] | 94.0
acetoxy: CC(=O)ON1CCC(Cc2ccccc2)CC1 | CC(=O)ON1[CH]CC(Cc2ccccc2)CC1 + [H] | 94.1
carbamoyl: NC(=O)N1CCC(Cc2ccccc2)CC1 | NC(=O)N1[CH]CC(Cc2ccccc2)CC1 + [H] | 94.1
carboxy: O=C(O)N1CCC(Cc2ccccc2)CC1 | O=C(O)N1[CH]CC(Cc2ccccc2)CC1 + [H] | 94.2
methylsulfonyl: CS(=O)(=O)N1CCC(Cc2ccccc2)CC1 | CS(=O)(=O)N1[CH]CC(Cc2ccccc2)CC1 + [H] | 94.5
formyl: O=CN1CCC(Cc2ccccc2)CC1 | O=CN1[CH]CC(Cc2ccccc2)CC1 + [H] | 94.7
cyano: N#CN1CCC(Cc2ccccc2)CC1 | N#CN1[CH]CC(Cc2ccccc2)CC1 + [H] | 94.8
vinyl: C=CN1CCC(Cc2ccccc2)CC1 | C=CN1[CH]CC(Cc2ccccc2)CC1 + [H] | 95.1
trifluoromethyl: FC(F)(F)N1CCC(Cc2ccccc2)CC1 | FC(F)(F)N1[CH]CC(Cc2ccccc2)CC1 + [H] | 95.2
hydroxy: ON1CCC(Cc2ccccc2)CC1 | ON1[CH]CC(Cc2ccccc2)CC1 + [H] | 95.3
fluoro: FN1CCC(Cc2ccccc2)CC1 | FN1[CH]CC(Cc2ccccc2)CC1 + [H] | 96.2

## Deprotonation enthalpy

substituent: molecule | product | deprotonation enthalpy (kcal/mol)
nitro: CS(=O)(=O)c1cccc(CC[N+](=O)[O-])c1 | CS(=O)(=O)c1cccc(C[CH-][N+](=O)[O-])c1 | 344.7
formyl: CS(=O)(=O)c1cccc(CCC=O)c1 | CS(=O)(=O)c1cccc(C[CH-]C=O)c1 | 347.9
acetyl: CC(=O)CCc1cccc(S(C)(=O)=O)c1 | CC(=O)[CH-]Cc1cccc(S(C)(=O)=O)c1 | 352.1
carboxy: CS(=O)(=O)c1cccc(CCC(=O)O)c1 | CS(=O)(=O)c1cccc(C[CH-]C(=O)O)c1 | 354.0
methylsulfonyl: CS(=O)(=O)CCc1cccc(S(C)(=O)=O)c1 | CS(=O)(=O)[CH-]Cc1cccc(S(C)(=O)=O)c1 | 355.5
methoxycarbonyl: COC(=O)CCc1cccc(S(C)(=O)=O)c1 | COC(=O)[CH-]Cc1cccc(S(C)(=O)=O)c1 | 357.0
carbamoyl: CS(=O)(=O)c1cccc(CCC(N)=O)c1 | CS(=O)(=O)c1cccc(C[CH-]C(N)=O)c1 | 359.8
cyano: CS(=O)(=O)c1cccc(CCC#N)c1 | CS(=O)(=O)c1cccc(C[CH-]C#N)c1 | 360.0